# Computed proton affinities of CSC(N)C(=O)NCc1ccccc1 (gas phase, 298.15 K, ±0.6 kcal/mol)

| ion formed | atom | proton affinity (kcal/mol) |
| --- | --- | --- |
| CSC([NH3+])C(=O)NCc1ccccc1 | N | 223.7 |
| CSC(N)C(=[OH+])NCc1ccccc1 | O | 222.3 |
| C[SH+]C(N)C(=O)NCc1ccccc1 | S | 207.1 |